**Proton affinities, computed (gas phase, 298.15 K, ±2 kJ/mol)**

CSCNC(=O)CNC(C)=O

| ion formed | atom | proton affinity (kJ/mol) |
| --- | --- | --- |
| CSCNC(=[OH+])CNC(C)=O | O | 925 |
| CSCNC(=O)CNC(C)=[OH+] | O | 918 |
| C[SH+]CNC(=O)CNC(C)=O | S | 869 |

CC(=O)NCNC(=O)CCN

| ion formed | atom | proton affinity (kJ/mol) |
| --- | --- | --- |
| CC(=O)NCNC(=O)CC[NH3+] | N | 984 |
| CC(=O)NCNC(=[OH+])CCN | O | 971 |
| CC(=[OH+])NCNC(=O)CCN | O | 967 |

CC#Cc1cc(Br)no1

| ion formed | atom | proton affinity (kJ/mol) |
| --- | --- | --- |
| CC#Cc1cc(Br)[nH+]o1 | N | 861 |

CN(C)c1c(C(F)(F)F)cccc1S(C)(=O)=O

| ion formed | atom | proton affinity (kJ/mol) |
| --- | --- | --- |
| C[NH+](C)c1c(C(F)(F)F)cccc1S(C)(=O)=O | N | 931 |

CCc1coc(CN)n1

| ion formed | atom | proton affinity (kJ/mol) |
| --- | --- | --- |
| CCc1coc(CN)[nH+]1 | N | 946 |
| CCc1coc(C[NH3+])n1 | N | 915 |

COCCOC(=O)CBr

| ion formed | atom | proton affinity (kJ/mol) |
| --- | --- | --- |
| COCCOC(=[OH+])CBr | O | 874 |
| C[OH+]CCOC(=O)CBr | O | 874 |